# Computed reaction enthalpies from bond strengths (gas phase, 298.15 K, bond dissociation enthalpies in kJ/mol, ±2 kJ/mol)

[N-]=[N+]=NC1CC(CN)CO1 + chloromethane, CCl → methane, C + [N-]=[N+]=NC1CC(C(N)Cl)CO1
Broken: H-C in [N-]=[N+]=NC1CC(CN)CO1 383.6, C-Cl in chloromethane, CCl 349.7
Formed: H-C in methane, C 438.0, C-Cl in [N-]=[N+]=NC1CC(C(N)Cl)CO1 345.6
ΔH = 733.3 - 783.6 = -50.3 kJ/mol

[N-]=[N+]=NC1CCCO1 + hydrogen bromide, Br → [N-]=[N+]=NC1CC(Br)CO1 + hydrogen, [H][H]
Broken: C-H in [N-]=[N+]=NC1CCCO1 412.3, Br-H in hydrogen bromide, Br 364.7
Formed: C-Br in [N-]=[N+]=NC1CC(Br)CO1 284.3, H-H in hydrogen, [H][H] 435.4
ΔH = 777.0 - 719.7 = 57.3 kJ/mol